Calculated positions (Å) and forces (kJ/mol/Å, ±0.9), distorted molecules. Atoms in the order of the SMILES, hydrogens last

C[Si](C)(C)[C@@H]1C=C(C(F)(F)F)C1

Energy above the relaxed shape: 55.1 kJ/mol

Positions:
C1 1.358 2.485 -0.073
Si2 1.073 0.729 0.432
C3 2.698 -0.161 0.731
C4 -0.024 0.656 1.947
C5 0.229 -0.193 -1.024
C6 -1.270 0.196 -1.259
C7 -1.661 -1.045 -0.896
C8 -3.095 -1.697 -0.793
F9 -4.060 -0.748 -1.077
F10 -3.210 -2.675 -1.618
F11 -3.297 -2.094 0.420
C12 -0.365 -1.601 -0.708
H13 0.409 3.014 -0.282
H14 1.858 3.032 0.693
H15 1.947 2.594 -0.981
H16 3.279 0.337 1.518
H17 3.307 -0.124 -0.200
H18 2.532 -1.208 0.985
H19 0.487 1.112 2.773
H20 -0.970 1.165 1.746
H21 -0.232 -0.399 2.213
H22 0.785 -0.113 -1.923
H23 -1.792 1.128 -1.522
H24 -0.019 -2.348 -1.398
H25 -0.090 -1.985 0.324

Forces:
C1 -78.5 29.5 -77.5
Si2 -19.4 -82.1 -54.1
C3 29.6 45.0 -48.1
C4 -18.0 -75.3 -67.7
C5 -142.4 110.6 108.6
C6 36.4 -29.3 50.7
C7 -410.6 93.6 -81.7
C8 225.8 401.1 -47.5
F9 75.6 -95.0 7.9
F10 -56.8 -152.6 -109.0
F11 -61.8 -91.4 160.1
C12 298.4 -124.1 173.1
H13 29.9 -29.5 19.9
H14 40.9 46.2 66.8
H15 14.3 -18.1 -6.3
H16 -9.2 -25.8 -9.1
H17 -32.5 -6.7 54.4
H18 7.8 3.5 9.3
H19 12.1 30.8 50.6
H20 9.1 -5.4 19.3
H21 0.8 52.0 -8.1
H22 74.3 -13.4 -83.6
H23 29.0 -59.1 7.7
H24 -6.7 -42.2 -42.8
H25 -48.2 37.4 -93.0

C=C(CO/C=C\CC(=O)O)P(C)C

Energy above the relaxed shape: 208.7 kJ/mol

Positions:
C1 -0.065 0.959 3.062
C2 0.225 1.315 1.670
C3 1.454 0.712 1.038
O4 0.992 -0.028 -0.167
C5 1.998 -0.469 -0.801
C6 1.940 -1.393 -1.827
C7 0.573 -2.027 -2.115
C8 0.738 -3.436 -2.497
O9 1.706 -4.038 -2.695
O10 -0.586 -3.983 -2.665
P11 -0.751 2.505 0.797
C12 -1.830 1.312 -0.223
C13 -2.086 2.876 1.936
H14 -0.918 1.377 3.614
H15 0.662 0.322 3.570
H16 1.954 0.053 1.771
H17 2.077 1.484 0.857
H18 3.048 0.019 -0.618
H19 2.806 -1.563 -2.463
H20 -0.088 -1.846 -1.333
H21 -0.014 -1.472 -2.996
H22 -0.377 -4.951 -2.899
H23 -2.426 1.883 -0.822
H24 -1.091 0.856 -0.974
H25 -2.226 0.505 0.281
H26 -1.768 3.466 2.737
H27 -2.825 3.439 1.386
H28 -2.625 1.981 2.368

Forces:
C1 101.6 114.7 -390.0
C2 -68.4 -196.2 519.6
C3 -340.0 -236.9 134.3
O4 -152.4 211.9 352.0
C5 554.8 -184.4 -427.5
C6 -129.1 137.1 145.5
C7 136.6 230.8 -284.6
C8 -512.7 73.0 12.6
O9 266.5 -179.7 -50.0
O10 241.9 -181.1 -27.8
P11 -114.7 -67.1 -143.9
C12 508.6 9.1 -132.4
C13 -125.4 -132.9 33.8
H14 60.1 -23.6 -34.2
H15 -38.8 8.1 -1.8
H16 -31.2 -11.8 -60.5
H17 222.5 222.3 -160.0
H18 -196.2 -78.8 -13.3
H19 -27.7 -14.7 37.4
H20 -100.0 -22.9 157.9
H21 136.1 -118.7 136.0
H22 -65.8 190.2 40.8
H23 -214.9 132.9 -116.6
H24 -91.4 47.4 93.5
H25 -116.6 -121.2 131.9
H26 48.7 99.4 126.0
H27 -18.9 22.0 -22.7
H28 66.9 70.8 -55.9